## Calculated enthalpies of isomers (isolated molecules, 298.15 K)

### C7H11F2NO2S (±0.6 kcal/mol)

isomer	ΔH relative to the lowest isomer listed (kcal/mol)
O=S(=O)(CC(F)F)[C@]12CCC[C@H]1N2	36.0
C[C@H](C(=O)O)[C@@H]1C[C@H](C(F)F)NS1	0.0

### C7H11ClOS (±0.2 kcal/mol)

isomer	ΔH relative to the lowest isomer listed (kcal/mol)
C=C[C@H]1CCO[C@H]1SCCl	0.7
C=C[C@H]1CCO[C@@H]1SCCl	0.0

### C5H7F (±0.16 kcal/mol)

isomer	ΔH relative to the lowest isomer listed (kcal/mol)
C=C/C=C(\C)F	0.8
C=C/C=C(/C)F	0.0

### C11H19NOS (±0.2 kcal/mol)

isomer	ΔH relative to the lowest isomer listed (kcal/mol)
C1C[C@H]2N[C@@H]3CCSCC[C@H]3C[C@@H]2O1	8.3
C1C[C@H]2N[C@H]3CCSCC[C@H]3C[C@H]2O1	4.4
C1C[C@H]2N[C@@H]3CCSCC[C@H]3C[C@H]2O1	0.8
C1C[C@H]2N[C@H]3CCSCC[C@@H]3C[C@H]2O1	0.0

### C10H11NO2S (±0.2 kcal/mol)

isomer	ΔH relative to the lowest isomer listed (kcal/mol)
C=C[C@H](N/C=C/c1cccs1)C(=O)O	1.0
C=C[C@H](N/C=C\c1cccs1)C(=O)O	0.0

### C12H14N2O2 (±0.3 kcal/mol)

isomer	ΔH relative to the lowest isomer listed (kcal/mol)
C=C[C@H](N/C=C/C(=O)O)c1ccc(N)cc1	2.3
C=C[C@H](N/C=C\C(=O)O)c1ccc(N)cc1	0.0